**Reaction enthalpies from bond strengths, calculated (isolated molecules, 298.15 K, bond dissociation enthalpies in kcal/mol, ±0.5 kcal/mol)**

CO[SiH2]OC(C)=O + ClCl (chlorine) → CC(=O)O[SiH2]OCCl + Cl (hydrogen chloride)
Broken: C-H in CO[SiH2]OC(C)=O 97.8, Cl-Cl in ClCl (chlorine) 57.8
Formed: C-Cl in CC(=O)O[SiH2]OCCl 83.4, H-Cl in Cl (hydrogen chloride) 103.0
ΔH = 155.6 - 186.4 = -30.8 kcal/mol